## Proton affinities (calculated, isolated molecules, 298.15 K, from a machine-learned potential, ±2 kJ/mol)

### NCC1CCN(C(F)(F)F)CC1

{"ion_formed": "[NH3+]CC1CCN(C(F)(F)F)CC1", "atom": "N", "proton_affinity_kj_per_mol": 922.8}
{"ion_formed": "NCC1CC[NH+](C(F)(F)F)CC1", "atom": "N", "proton_affinity_kj_per_mol": 879.5}

### NCC1CCN(C2CC2)CC1

{"ion_formed": "NCC1CC[NH+](C2CC2)CC1", "atom": "N", "proton_affinity_kj_per_mol": 978.8}

### NCC1CCN(C=O)CC1

{"ion_formed": "NCC1CCN(C=[OH+])CC1", "atom": "O", "proton_affinity_kj_per_mol": 912.0}
{"ion_formed": "[NH3+]CC1CCN(C=O)CC1", "atom": "N", "proton_affinity_kj_per_mol": 904.3}